**Conformers, calculated (gas phase, atoms numbered as in the SMILES, hydrogens last, ±0.1 kcal/mol)**

**CO[C@@]1(C#N)CC[C@@H](CO)CO1**

conformer: shape | relative energy (kcal/mol)
1: C1-O2-C3-C4 59°; C7-C8-C9-O10 -179°; C8-C9-O10-H23 70°; O2 on C3 axial; C4 on C3 equatorial; C9 on C8 equatorial | 0.00
2: C1-O2-C3-C4 58°; C7-C8-C9-O10 57°; C8-C9-O10-H23 79°; O2 on C3 axial; C4 on C3 equatorial; C9 on C8 equatorial | 1.19
3: C1-O2-C3-C4 58°; C7-C8-C9-O10 56°; C8-C9-O10-H23 -179° | 3.24
4: C1-O2-C3-C4 58°; C7-C8-C9-O10 176°; C8-C9-O10-H23 -179° | 3.29
5: C1-O2-C3-C4 -61°; C7-C8-C9-O10 -179°; C8-C9-O10-H23 69°; O2 on C3 axial; C4 on C3 equatorial; C9 on C8 equatorial | 3.89

**C=C[C@@H](O/C=C/C#N)C(C)C**

1: C1-C2-C3-O4 129°; C2-C3-O4-C5 -78°; C3-O4-C5-C6 1°; C2-C3-C9-C10 -178° | 0.00
2: C1-C2-C3-O4 138°; C2-C3-O4-C5 -75°; C3-O4-C5-C6 2°; C2-C3-C9-C10 -55° | 0.14
3: C1-C2-C3-O4 118°; C2-C3-O4-C5 -70°; C3-O4-C5-C6 178°; C2-C3-C9-C10 -178° | 0.20
4: C1-C2-C3-O4 124°; C2-C3-O4-C5 -68°; C3-O4-C5-C6 179°; C2-C3-C9-C10 -56° | 0.58